## Calculated heats of reaction (isolated molecules, 298.15 K, ±3 kJ/mol)

reaction: type, reaction enthalpy (kJ/mol), Gibbs energy of reaction (kJ/mol), log10 K
FCc1nc[nH]n1 + chlorine (ClCl) -> FC(Cl)c1nc[nH]n1 + hydrogen chloride (Cl): chlorination of a saturated carbon, -118, -115, 20.2
FCc1nc[nH]n1 + nitric acid (O[N+](=O)[O-]) -> O=[N+]([O-])c1nc(CF)n[nH]1 + water (O): nitration of the aromatic ring with nitric acid, -89, -84, 14.7
FCc1nc[nH]n1 + chlorine (ClCl) -> FCc1n[nH]c(Cl)n1 + hydrogen chloride (Cl): chlorination of the aromatic ring, -109, -107, 18.8
NC(CBr)c1ccc([N+](=O)[O-])cc1 + chlorine (ClCl) -> NC(CBr)c1ccc([N+](=O)[O-])c(Cl)c1 + hydrogen chloride (Cl): chlorination of the aromatic ring, -93, -90, 15.8
NC(CBr)c1ccc([N+](=O)[O-])cc1 + methane (C) -> Cc1ccc([N+](=O)[O-])cc1 + NCCBr: exchange of groups with methane, 21, 7, -1.3
NC(CBr)c1ccc([N+](=O)[O-])cc1 + chlorine (ClCl) -> NC(c1ccc([N+](=O)[O-])cc1)C(Cl)Br + hydrogen chloride (Cl): chlorination of a saturated carbon, -106, -102, 17.9
NC(CBr)c1ccc([N+](=O)[O-])cc1 + methane (C) -> bromoethane (CCBr) + NCc1ccc([N+](=O)[O-])cc1: exchange of groups with methane, 26, 14, -2.5
NC(CBr)c1ccc([N+](=O)[O-])cc1 + nitric acid (O[N+](=O)[O-]) -> NC(CBr)c1ccc([N+](=O)[O-])c([N+](=O)[O-])c1 + water (O): nitration of the aromatic ring with nitric acid, -79, -72, 12.7
NC(CBr)c1ccc([N+](=O)[O-])cc1 + 3 hydrogen ([H][H]) -> Nc1ccc(C(N)CBr)cc1 + 2 water (O): reduction of the nitro group with hydrogen, -459, -446, 78.1
NC(CBr)c1ccc([N+](=O)[O-])cc1 + ammonia (N) -> NCC(N)c1ccc([N+](=O)[O-])cc1 + hydrogen bromide (Br): exchange of bromine for amino, 22, 23, -4.0
NC(CBr)c1ccc([N+](=O)[O-])cc1 + chlorine (ClCl) -> NC(CBr)c1ccc([N+](=O)[O-])cc1Cl + hydrogen chloride (Cl): chlorination of the aromatic ring, -117, -113, 19.8
CC(=O)OC(=S)CCC#N + chlorine (ClCl) -> CC(=O)OC(=S)C(Cl)CC#N + hydrogen chloride (Cl): chlorination of a saturated carbon, -105, -103, 18.1
CC(=O)OC(=S)CCC#N + chlorine (ClCl) -> CC(=O)OC(=S)CC(Cl)C#N + hydrogen chloride (Cl): chlorination of a saturated carbon, -95, -93, 16.2
CC(=O)OC(=S)CCC#N + water (O) -> CC(=O)OC(=S)CCC(N)=O: addition of water to the C≡N bond, -81, -33, 5.9
CC(=O)OC(=S)CCC#N + water (O) -> acetic acid (CC(=O)O) + N#CCCC(O)=S: hydrolysis of the C(=O)-O bond, -43, -52, 9.1
CC(=O)OC(=S)CCC#N + methane (C) -> CC(=O)OC(C)=S + CCC#N: exchange of groups with methane, 5, -8, 1.4
N#CN1CCC(C(=O)O)C1 + chlorine (ClCl) -> N#CN1CCC(C(=O)O)C1Cl + hydrogen chloride (Cl): chlorination of a saturated carbon, -134, -132, 23.2
N#CN1CCC(C(=O)O)C1 + water (O) -> NC(=O)N1CCC(C(=O)O)C1: addition of water to the C≡N bond, -135, -86, 15.1
N#CN1CCC(C(=O)O)C1 -> N#CN1CCCC1 + carbon dioxide (O=C=O): loss of carbon dioxide, -30, -76, 13.3
N#CN1CCC(C(=O)O)C1 + methanol (CO) -> COC(=O)C1CCN(C#N)C1 + water (O): esterification with methanol, -23, -17, 3.0
N#CN1CCC(C(=O)O)C1 + chlorine (ClCl) -> N#CN1CC(Cl)C(C(=O)O)C1 + hydrogen chloride (Cl): chlorination of a saturated carbon, -121, -118, 20.6
N#CN1CCC(C(=O)O)C1 + methylamine (CN) -> CNC(=O)C1CCN(C#N)C1 + water (O): condensation of the acid with methylamine, -30, -28, 4.9
N#CN1CCC(C(=O)O)C1 + methane (C) -> CC1CCN(C#N)C1 + formic acid (O=CO): exchange of groups with methane, 31, 22, -3.8
CS(=O)(=O)c1cccc(OP(=O)(O)O)c1 + water (O) -> CS(=O)(=O)c1cccc(O)c1 + phosphoric acid (O=P(O)(O)O): hydrolysis of the phosphate, -7, -12, 2.2
CS(=O)(=O)c1cccc(OP(=O)(O)O)c1 + chlorine (ClCl) -> CS(=O)(=O)c1ccc(Cl)c(OP(=O)(O)O)c1 + hydrogen chloride (Cl): chlorination of the aromatic ring, -113, -110, 19.2
CS(=O)(=O)c1cccc(OP(=O)(O)O)c1 + chlorine (ClCl) -> O=P(O)(O)Oc1cccc(S(=O)(=O)CCl)c1 + hydrogen chloride (Cl): chlorination of a saturated carbon, -96, -92, 16.2
CS(=O)(=O)c1cccc(OP(=O)(O)O)c1 + nitric acid (O[N+](=O)[O-]) -> CS(=O)(=O)c1ccc([N+](=O)[O-])c(OP(=O)(O)O)c1 + water (O): nitration of the aromatic ring with nitric acid, -108, -98, 17.1
CS(=O)(=O)c1cccc(OP(=O)(O)O)c1 + chlorine (ClCl) -> CS(=O)(=O)c1cc(OP(=O)(O)O)ccc1Cl + hydrogen chloride (Cl): chlorination of the aromatic ring, -104, -101, 17.6
CS(=O)(=O)c1cccc(OP(=O)(O)O)c1 + nitric acid (O[N+](=O)[O-]) -> CS(=O)(=O)c1cc(OP(=O)(O)O)ccc1[N+](=O)[O-] + water (O): nitration of the aromatic ring with nitric acid, -93, -85, 14.9